## Reaction energies (calculated, isolated molecules, 298.15 K, ±3 kJ/mol)

reaction	type	heat of reaction (kJ/mol)	Gibbs energy of reaction (kJ/mol)	log10 K
Nc1coc([N+](=O)[O-])c1S + water, O = Nc1cocc1S + nitric acid, O[N+](=O)[O-]	reverse of the nitration of the aromatic ring with nitric acid	109.2	102.5	-18.0
Nc1c([N+](=O)[O-])coc1[N+](=O)[O-] + water, O = Nc1cocc1[N+](=O)[O-] + nitric acid, O[N+](=O)[O-]	reverse of the nitration of the aromatic ring with nitric acid	124.7	120.1	-21.0
Sc1ccoc1 + carbon dioxide, O=C=O = O=C(O)c1cocc1S	reverse of the loss of carbon dioxide	10.4	58.8	-10.3